Heats of reaction (calculated, isolated molecules, 298.15 K, machine-learned potential, ±0.03 eV)

| reaction | ΔH (eV) |
| --- | --- |
| C=CC1CCC(=O)C(C=C)C1 + Cl → C=CC1CC(CCCl)CCC1=O | -0.625 |
| O=CC1C=CCC=C1 + [H][H] → OCC1C=CCC=C1 | -0.776 |
| NC1CC(Cl)CO1 + O → NC1CC(O)CO1 + Cl | 0.154 |
| C=CCC(=O)NCC(C)(C)C + Cl → CC(Cl)CC(=O)NCC(C)(C)C | -0.795 |
| N#CCCO[SiH2]C1CCC1 + C → CCC#N + CO[SiH2]C1CCC1 | 0.231 |
| C#Cc1cnc(C(C)C)cn1 + ClCl → C#Cc1cnc(C(C)(C)Cl)cn1 + Cl | -1.302 |
| CCC=CCCO + C=CC=C → CCC1CC=CCC1CCO | -1.559 |
| CC(=O)Oc1cocc1F + C → CC + O=COc1cocc1F | 0.454 |